## Conformers, computed (isolated molecules, atoms numbered as in the SMILES, hydrogens last, machine-learned potential, ±0.1 kcal/mol)

### CC(C)(C)NC(=S)Nc1ccco1

conformer: shape, relative energy (kcal/mol)
1: C1-C2-N5-C6 180°; C2-N5-C6-S7 0°; N5-C6-N8-C9 -14°; C6-N8-C9-C10 87°, 0.00
2: C1-C2-N5-C6 63°; C2-N5-C6-S7 -179°; N5-C6-N8-C9 -180°; C6-N8-C9-C10 -1°, 3.36
3: C1-C2-N5-C6 77°; C2-N5-C6-S7 155°; N5-C6-N8-C9 178°; C6-N8-C9-C10 3°, 3.38
4: C1-C2-N5-C6 62°; C2-N5-C6-S7 0°; N5-C6-N8-C9 -179°; C6-N8-C9-C10 0°, 3.76

### CSCC(=O)NCF

1: C1-S2-C3-C4 62°; S2-C3-C4-O5 -145°; C3-C4-N6-C7 -172°; C4-N6-C7-F8 88°, 0.00
2: C1-S2-C3-C4 69°; S2-C3-C4-O5 -155°; C3-C4-N6-C7 171°; C4-N6-C7-F8 -91°, 0.63
3: C1-S2-C3-C4 -60°; S2-C3-C4-O5 101°; C3-C4-N6-C7 -9°; C4-N6-C7-F8 -76°, 2.52
4: C1-S2-C3-C4 -58°; S2-C3-C4-O5 103°; C3-C4-N6-C7 18°; C4-N6-C7-F8 91°, 4.62
5: C1-S2-C3-C4 -68°; S2-C3-C4-O5 6°; C3-C4-N6-C7 14°; C4-N6-C7-F8 74°, 5.25

### CCCN(C)C(=O)CCl

1: C1-C2-C3-N4 -60°; C2-C3-N4-C5 -68°; C3-N4-C6-O7 6°; N4-C6-C8-Cl9 71°, 0.00
2: C1-C2-C3-N4 63°; C2-C3-N4-C5 66°; C3-N4-C6-O7 170°; N4-C6-C8-Cl9 -67°, 0.20
3: C1-C2-C3-N4 179°; C2-C3-N4-C5 -91°; C3-N4-C6-O7 -3°; N4-C6-C8-Cl9 -65°, 0.31
4: C1-C2-C3-N4 60°; C2-C3-N4-C5 67°; C3-N4-C6-O7 -1°; N4-C6-C8-Cl9 74°, 0.46
5: C1-C2-C3-N4 179°; C2-C3-N4-C5 -81°; C3-N4-C6-O7 -172°; N4-C6-C8-Cl9 74°, 0.56

### CN(C)c1nc(C2CC2)co1

1: C1-N2-C4-N5 156°; N5-C6-C7-C8 36°, 0.00
2: C1-N2-C4-N5 -14°; N5-C6-C7-C8 162°, 1.63

### CC(=O)OC(=O)CC(=O)Cl

1: C1-C2-O4-C5 162°; C2-O4-C5-O6 157°; O4-C5-C7-C8 -45°; C5-C7-C8-O9 1°, 0.00
2: C1-C2-O4-C5 -162°; C2-O4-C5-O6 -156°; O4-C5-C7-C8 45°; C5-C7-C8-O9 -5°, 0.00
3: C1-C2-O4-C5 43°; C2-O4-C5-O6 18°; O4-C5-C7-C8 76°; C5-C7-C8-O9 3°, 0.64
4: C1-C2-O4-C5 42°; C2-O4-C5-O6 7°; O4-C5-C7-C8 166°; C5-C7-C8-O9 108°, 1.96

### O=[N+]([O-])[C@@H]1CCc2nscc2N1[C@@H](O)B(O)O

1: O1-N2-C4-C5 125°; C11-N12-C13-O14 77°; N12-C13-O14-H25 -63°; N12-C13-B15-O16 48°; C13-B15-O16-H26 -4°; hydrogen bond O16-H···O1 2.06 Å; hydrogen bond O17-H···O14 2.12 Å, 0.00
2: O1-N2-C4-C5 130°; C11-N12-C13-O14 -53°; N12-C13-O14-H25 -51°; N12-C13-B15-O16 25°; C13-B15-O16-H26 -9°; hydrogen bond O14-H···O1 2.05 Å, 0.62
3: O1-N2-C4-C5 116°; C11-N12-C13-O14 146°; N12-C13-O14-H25 -64°; N12-C13-B15-O16 95°; C13-B15-O16-H26 -172°, 4.09
4: O1-N2-C4-C5 108°; C11-N12-C13-O14 -74°; N12-C13-O14-H25 -55°; N12-C13-B15-O16 52°; C13-B15-O16-H26 -180°; hydrogen bond O14-H···O1 2.19 Å, 5.56